Tautomers (calculated, gas phase, 298.15 K, ±1.9 kJ/mol)

tautomer A: tautomer B; ΔH (A to B) (kJ/mol); ΔG (A to B) (kJ/mol)
NC=C(O)OCc1ccco1: NCC(=O)OCc1ccco1; -114; -115
N=CC(O)OCc1ccco1: NCC(=O)OCc1ccco1; -92; -94
NCCC(=O)OC=C(O)O: NCCC(=O)OCC(=O)O; -110; -107
NCC=C(O)OCC(=O)O: NCCC(=O)OCC(=O)O; -100; -98
NCC=C(O)OC=C(O)O: NCCC(=O)OCC(=O)O; -200; -199
NCC=C(O)OCC(N)=O: NCCC(=O)OCC(N)=O; -100; -97
NCC=C(O)OC=C(N)O: NCCC(=O)OCC(N)=O; -206; -204
NCCC(=O)OC=C(N)O: NCCC(=O)OCC(N)=O; -116; -112
N=C(O)COC(=O)CCN: NCCC(=O)OCC(N)=O; -59; -56
NCC=C(O)OCC1CC1: NCCC(=O)OCC1CC1; -95; -98
NCC=C(O)OCC=O: NCCC(=O)OCC=O; -93; -93
NCCC(=O)OC=CO: NCCC(=O)OCC=O; -28; -26
NCC=C(O)OC=CO: NCCC(=O)OCC=O; -122; -124
NCC=C(O)OCCO: NCCC(=O)OCCO; -93; -95
NCC=C(O)OCCc1ccccc1: NCCC(=O)OCCc1ccccc1; -98; -100
NCC=C(O)OCCl: NCCC(=O)OCCl; -99; -100
NCC=C(O)OCN: NCCC(=O)OCN; -95; -97
NCC=C(O)OCO: NCCC(=O)OCO; -102; -102
NCC=C(O)OCS: NCCC(=O)OCS; -93; -94
NCC=C(O)OC=[N+]([O-])O: NCCC(=O)OC[N+](=O)[O-]; -154; -155
NCC=C(O)OC[N+](=O)[O-]: NCCC(=O)OC[N+](=O)[O-]; -90; -91
NCCC(=O)OC=[N+]([O-])O: NCCC(=O)OC[N+](=O)[O-]; -71; -68